## Bond strengths, computed (gas phase, 298.15 K, ±0.02 eV)

### COCNS(=O)(=O)CSC

| bond | radicals formed | bond dissociation enthalpy (eV) |
| --- | --- | --- |
| C-S | COCN[S](=O)=O + [CH2]SC | 2.970 |
| C-S | COCNS(=O)(=O)C[S] + [CH3] | 3.294 |
| C-S | [CH2]S(=O)(=O)NCOC + C[S] | 3.317 |
| N-S | COC[NH] + CSC[S](=O)=O | 3.326 |
| C-O | [CH3] + CSCS(=O)(=O)NC[O] | 3.658 |
| C-O | C[O] + [CH2]NS(=O)(=O)CSC | 3.700 |
| C-N | [CH2]OC + CSCS([NH])(=O)=O | 4.038 |
| C-H | COCNS(=O)(=O)[CH]SC + [H] | 4.122 |
| C-H | CO[CH]NS(=O)(=O)CSC + [H] | 4.146 |
| C-H | [CH2]SCS(=O)(=O)NCOC + [H] | 4.154 |
| C-H | [CH2]OCNS(=O)(=O)CSC + [H] | 4.194 |
| N-H | COC[N]S(=O)(=O)CSC + [H] | 4.539 |

### CCCSCS

| bond | radicals formed | bond dissociation enthalpy (eV) |
| --- | --- | --- |
| C-S | [CH2]SCCC + [SH] | 2.908 |
| C-S | CCC[S] + [CH2]S | 2.922 |
| C-S | [CH2]CC + [S]CS | 3.230 |
| C-C | [CH2]C + [CH2]SCS | 3.577 |
| S-H | CCCSC[S] + [H] | 3.748 |
| C-C | [CH3] + [CH2]CSCS | 3.888 |
| C-H | CCCS[CH]S + [H] | 3.900 |
| C-H | CC[CH]SCS + [H] | 4.077 |
| C-H | C[CH]CSCS + [H] | 4.210 |
| C-H | [CH2]CCSCS + [H] | 4.407 |

### CC(=O)SCC(C)C

| bond | radicals formed | bond dissociation enthalpy (eV) |
| --- | --- | --- |
| C-S | C[C]=O + CC(C)C[S] | 3.285 |
| C-S | CC(=O)[S] + [CH2]C(C)C | 3.406 |
| C-C | [CH2]SC(C)=O + C[CH]C | 3.602 |
| C-C | [CH3] + CC(C)CS[C]=O | 3.614 |
| C-C | C[CH]CSC(C)=O + [CH3] | 3.802 |
| C-H | CC(=O)S[CH]C(C)C + [H] | 4.143 |
| C-H | C[C](C)CSC(C)=O + [H] | 4.143 |
| C-H | [CH2]C(=O)SCC(C)C + [H] | 4.207 |
| C-H | [CH2]C(C)CSC(C)=O + [H] | 4.419 |

### CC(=O)NCOc1cccc(-c2ccccc2)c1

| bond | radicals formed | bond dissociation enthalpy (eV) |
| --- | --- | --- |
| C-O | [CH2]NC(C)=O + [O]c1cccc(-c2ccccc2)c1 | 2.806 |
| C-C | [CH3] + O=[C]NCOc1cccc(-c2ccccc2)c1 | 3.885 |
| C-H | CC(=O)N[CH]Oc1cccc(-c2ccccc2)c1 + [H] | 4.183 |
| C-N | C[C]=O + [NH]COc1cccc(-c2ccccc2)c1 | 4.228 |
| C-N | CC([NH])=O + [CH2]Oc1cccc(-c2ccccc2)c1 | 4.235 |
| C-H | [CH2]C(=O)NCOc1cccc(-c2ccccc2)c1 + [H] | 4.316 |
| C-O | CC(=O)NC[O] + [c]1cccc(-c2ccccc2)c1 | 4.466 |
| N-H | CC(=O)[N]COc1cccc(-c2ccccc2)c1 + [H] | 4.760 |
| C-H | CC(=O)NCOc1c[c]cc(-c2ccccc2)c1 + [H] | 4.881 |
| C-H | CC(=O)NCOc1cccc(-c2c[c]ccc2)c1 + [H] | 4.881 |
| C-H | CC(=O)NCOc1cccc(-c2cc[c]cc2)c1 + [H] | 4.892 |
| C-H | CC(=O)NCOc1[c]c(-c2ccccc2)ccc1 + [H] | 4.900 |
| C-H | CC(=O)NCOc1cc[c]c(-c2ccccc2)c1 + [H] | 4.903 |
| C-H | CC(=O)NCOc1cccc(-c2[c]cccc2)c1 + [H] | 4.910 |
| C-H | CC(=O)NCOc1[c]ccc(-c2ccccc2)c1 + [H] | 4.978 |
| C-C | CC(=O)NCOc1c[c]ccc1 + [c]1ccccc1 | 5.153 |

### COCC(C)CS(C)(=O)=O

| bond | radicals formed | bond dissociation enthalpy (eV) |
| --- | --- | --- |
| C-S | COCC(C)C[S](=O)=O + [CH3] | 3.089 |
| C-S | [CH2]C(C)COC + C[S](=O)=O | 3.153 |
| C-O | [CH3] + CC(C[O])CS(C)(=O)=O | 3.624 |
| C-C | [CH2]OC + C[CH]CS(C)(=O)=O | 3.644 |
| C-O | C[O] + [CH2]C(C)CS(C)(=O)=O | 3.790 |
| C-C | COC[CH]CS(C)(=O)=O + [CH3] | 3.830 |
| C-C | C[CH]COC + [CH2]S(C)(=O)=O | 4.025 |
| C-H | CO[CH]C(C)CS(C)(=O)=O + [H] | 4.126 |
| C-H | COC[C](C)CS(C)(=O)=O + [H] | 4.150 |
| C-H | [CH2]OCC(C)CS(C)(=O)=O + [H] | 4.178 |
| C-H | COCC(C)[CH]S(C)(=O)=O + [H] | 4.326 |
| C-H | [CH2]C(COC)CS(C)(=O)=O + [H] | 4.434 |
| C-H | [CH2]S(=O)(=O)CC(C)COC + [H] | 4.498 |

### C=CC(OC(=O)CC(C)(C)C)Oc1ccccc1

| bond | radicals formed | bond dissociation enthalpy (eV) |
| --- | --- | --- |
| C-O | C=C[CH]OC(=O)CC(C)(C)C + [O]c1ccccc1 | 2.416 |
| C-O | C=C[CH]Oc1ccccc1 + CC(C)(C)CC([O])=O | 3.298 |
| C-C | [CH2]C(=O)OC(C=C)Oc1ccccc1 + C[C](C)C | 3.647 |
| C-H | C=C[C](OC(=O)CC(C)(C)C)Oc1ccccc1 + [H] | 3.771 |
| C-C | C=CC(OC(=O)C[C](C)C)Oc1ccccc1 + [CH3] | 3.797 |
| C-C | C=CC(O[C]=O)Oc1ccccc1 + [CH2]C(C)(C)C | 4.109 |
| C-H | C=CC(OC(=O)[CH]C(C)(C)C)Oc1ccccc1 + [H] | 4.161 |
| C-O | C=CC([O])Oc1ccccc1 + CC(C)(C)C[C]=O | 4.292 |
| C-C | [CH]=C + CC(C)(C)CC(=O)O[CH]Oc1ccccc1 | 4.414 |
| C-O | C=CC([O])OC(=O)CC(C)(C)C + [c]1ccccc1 | 4.415 |
| C-H | [CH2]C(C)(C)CC(=O)OC(C=C)Oc1ccccc1 + [H] | 4.444 |
| C-H | C=[C]C(OC(=O)CC(C)(C)C)Oc1ccccc1 + [H] | 4.848 |
| C-H | [CH]=CC(OC(=O)CC(C)(C)C)Oc1ccccc1 + [H] | 4.868 |
| C-H | C=CC(OC(=O)CC(C)(C)C)Oc1c[c]ccc1 + [H] | 4.885 |
| C-H | C=CC(OC(=O)CC(C)(C)C)Oc1[c]cccc1 + [H] | 4.922 |
| C-H | C=CC(OC(=O)CC(C)(C)C)Oc1cc[c]cc1 + [H] | 4.928 |

### CC=CCN

| bond | radicals formed | bond dissociation enthalpy (eV) |
| --- | --- | --- |
| C-N | [CH2]C=CC + [NH2] | 3.067 |
| C-H | CC=C[CH]N + [H] | 3.383 |
| C-H | [CH2]C=CCN + [H] | 3.786 |
| C-C | [CH]=CC + [CH2]N | 4.057 |
| N-H | CC=CC[NH] + [H] | 4.351 |
| C-C | [CH3] + [CH]=CCN | 4.405 |
| C-H | C[C]=CCN + [H] | 4.694 |
| C-H | CC=[C]CN + [H] | 4.704 |

### CCC#Cc1cc[nH]n1

| bond | radicals formed | bond dissociation enthalpy (eV) |
| --- | --- | --- |
| C-C | [CH3] + [CH2]C#Cc1cc[nH]n1 | 3.313 |
| C-H | C[CH]C#Cc1cc[nH]n1 + [H] | 3.742 |
| N-H | CCC#CC1=N[N]C=C1 + [H] | 4.437 |
| C-H | [CH2]CC#Cc1cc[nH]n1 + [H] | 4.440 |
| C-H | CCC#Cc1c[c][nH]n1 + [H] | 5.178 |
| C-H | CCC#Cc1[c]c[nH]n1 + [H] | 5.260 |
| C-C | [CH2]C + [C]#Cc1cc[nH]n1 | 5.304 |
| C-C | [C]#CCC + [c]1cc[nH]n1 | 6.215 |